# Proton affinities (calculated, gas phase, 298.15 K, from a machine-learned potential, ±0.5 kcal/mol)

## OCCOc1cccc(CO)c1

| ion formed | atom | proton affinity (kcal/mol) |
| --- | --- | --- |
| OCc1cccc(OCC[OH2+])c1 | O | 199.6 |
| OCC[OH+]c1cccc(CO)c1 | O | 199.5 |
| OCCOc1cccc(C[OH2+])c1 | O | 198.8 |

## OCCOc1cccc(Cl)c1

| ion formed | atom | proton affinity (kcal/mol) |
| --- | --- | --- |
| OCC[OH+]c1cccc(Cl)c1 | O | 193.0 |
| [OH2+]CCOc1cccc(Cl)c1 | O | 188.8 |

## OCCOc1cccc(F)c1

| ion formed | atom | proton affinity (kcal/mol) |
| --- | --- | --- |
| OCC[OH+]c1cccc(F)c1 | O | 192.9 |
| [OH2+]CCOc1cccc(F)c1 | O | 188.8 |

## OCCOc1cccc(S)c1

| ion formed | atom | proton affinity (kcal/mol) |
| --- | --- | --- |
| OCC[OH+]c1cccc(S)c1 | O | 195.9 |
| [OH2+]CCOc1cccc(S)c1 | O | 191.0 |
| OCCOc1cccc([SH2+])c1 | S | 189.8 |

## OCOc1cccc(-c2ccccc2)c1

| ion formed | atom | proton affinity (kcal/mol) |
| --- | --- | --- |
| OC[OH+]c1cccc(-c2ccccc2)c1 | O | 189.3 |

## OCOc1cccc(Br)c1

| ion formed | atom | proton affinity (kcal/mol) |
| --- | --- | --- |
| OC[OH+]c1cccc(Br)c1 | O | 183.7 |
| [OH2+]COc1cccc(Br)c1 | O | 182.0 |